Conformers, calculated (gas phase, atoms numbered as in the SMILES, hydrogens last, from a machine-learned potential, ±0.1 kcal/mol):

OCCCO/C=C/Oc1ccccc1

conformer: shape, energy above the lowest (kcal/mol)
- 1: H15-O1-C2-C3 48°; O1-C2-C3-C4 -74°; C2-C3-C4-O5 61°; C3-C4-O5-C6 -180°; C4-O5-C6-C7 2°, 0.00
- 2: H15-O1-C2-C3 84°; O1-C2-C3-C4 -55°; C2-C3-C4-O5 -54°; C3-C4-O5-C6 -180°; C4-O5-C6-C7 2°, 0.77
- 3: H15-O1-C2-C3 -52°; O1-C2-C3-C4 68°; C2-C3-C4-O5 -62°; C3-C4-O5-C6 -71°; C4-O5-C6-C7 143°, 0.81
- 4: H15-O1-C2-C3 48°; O1-C2-C3-C4 -75°; C2-C3-C4-O5 60°; C3-C4-O5-C6 177°; C4-O5-C6-C7 143°, 1.22
- 5: H15-O1-C2-C3 45°; O1-C2-C3-C4 -73°; C2-C3-C4-O5 61°; C3-C4-O5-C6 178°; C4-O5-C6-C7 134°, 2.58

OCCCO/C=C\Oc1ccccc1

- 1: H15-O1-C2-C3 -128°; O1-C2-C3-C4 63°; C2-C3-C4-O5 60°; C3-C4-O5-C6 178°; C4-O5-C6-C7 151°, 0.00
- 2: H15-O1-C2-C3 -51°; O1-C2-C3-C4 75°; C2-C3-C4-O5 -59°; C3-C4-O5-C6 177°; C4-O5-C6-C7 -156°, 0.68
- 3: H15-O1-C2-C3 76°; O1-C2-C3-C4 -62°; C2-C3-C4-O5 -64°; C3-C4-O5-C6 137°; C4-O5-C6-C7 -35°, 0.96
- 4: H15-O1-C2-C3 -46°; O1-C2-C3-C4 76°; C2-C3-C4-O5 -60°; C3-C4-O5-C6 169°; C4-O5-C6-C7 16°, 1.01
- 5: H15-O1-C2-C3 93°; O1-C2-C3-C4 -178°; C2-C3-C4-O5 67°; C3-C4-O5-C6 85°; C4-O5-C6-C7 -149°, 1.69

OCCCO/C=C/S

- 1: H9-O1-C2-C3 49°; O1-C2-C3-C4 -76°; C2-C3-C4-O5 60°; C3-C4-O5-C6 180°; C4-O5-C6-C7 1°, 0.00
- 2: H9-O1-C2-C3 84°; O1-C2-C3-C4 -55°; C2-C3-C4-O5 -55°; C3-C4-O5-C6 180°; C4-O5-C6-C7 1°, 0.70
- 3: H9-O1-C2-C3 -47°; O1-C2-C3-C4 74°; C2-C3-C4-O5 -61°; C3-C4-O5-C6 -180°; C4-O5-C6-C7 0°, 1.77
- 4: H9-O1-C2-C3 -172°; O1-C2-C3-C4 64°; C2-C3-C4-O5 66°; C3-C4-O5-C6 -179°; C4-O5-C6-C7 0°, 2.24
- 5: H9-O1-C2-C3 68°; O1-C2-C3-C4 177°; C2-C3-C4-O5 64°; C3-C4-O5-C6 180°; C4-O5-C6-C7 0°, 3.34

OCCO/C=C\C(F)(F)F

- 1: H11-O1-C2-C3 -59°; O1-C2-C3-O4 63°; C2-C3-O4-C5 -167°; C3-O4-C5-C6 179°; C5-C6-C7-F8 -176°, 0.00
- 2: H11-O1-C2-C3 58°; O1-C2-C3-O4 -60°; C2-C3-O4-C5 -79°; C3-O4-C5-C6 150°; C5-C6-C7-F8 -171°, 0.00
- 3: H11-O1-C2-C3 59°; O1-C2-C3-O4 -62°; C2-C3-O4-C5 169°; C3-O4-C5-C6 -174°; C5-C6-C7-F8 173°, 0.01
- 4: H11-O1-C2-C3 -168°; O1-C2-C3-O4 71°; C2-C3-O4-C5 -84°; C3-O4-C5-C6 173°; C5-C6-C7-F8 -123°, 1.48
- 5: H11-O1-C2-C3 58°; O1-C2-C3-O4 -64°; C2-C3-O4-C5 177°; C3-O4-C5-C6 2°; C5-C6-C7-F8 178°, 2.21

OCCO/C=C/C1CC1

- 1: H10-O1-C2-C3 54°; O1-C2-C3-O4 -62°; C2-C3-O4-C5 176°; C3-O4-C5-C6 3°; C5-C6-C7-C8 -31°, 0.00
- 2: H10-O1-C2-C3 -53°; O1-C2-C3-O4 60°; C2-C3-O4-C5 83°; C3-O4-C5-C6 0°; C5-C6-C7-C8 -30°, 1.65
- 3: H10-O1-C2-C3 -54°; O1-C2-C3-O4 62°; C2-C3-O4-C5 -172°; C3-O4-C5-C6 -158°; C5-C6-C7-C8 97°, 1.79
- 4: H10-O1-C2-C3 49°; O1-C2-C3-O4 -59°; C2-C3-O4-C5 -76°; C3-O4-C5-C6 157°; C5-C6-C7-C8 102°, 2.08
- 5: H10-O1-C2-C3 52°; O1-C2-C3-O4 -61°; C2-C3-O4-C5 -82°; C3-O4-C5-C6 0°; C5-C6-C7-C8 33°, 3.60

OCCO/C=C/Cc1ccccc1

- 1: H14-O1-C2-C3 53°; O1-C2-C3-O4 -61°; C2-C3-O4-C5 177°; C3-O4-C5-C6 3°; C5-C6-C7-C8 -116°, 0.00
- 2: H14-O1-C2-C3 -55°; O1-C2-C3-O4 63°; C2-C3-O4-C5 -178°; C3-O4-C5-C6 -1°; C5-C6-C7-C8 1°, 0.27
- 3: H14-O1-C2-C3 52°; O1-C2-C3-O4 -61°; C2-C3-O4-C5 -83°; C3-O4-C5-C6 0°; C5-C6-C7-C8 -120°, 1.48
- 4: H14-O1-C2-C3 -52°; O1-C2-C3-O4 61°; C2-C3-O4-C5 -175°; C3-O4-C5-C6 -170°; C5-C6-C7-C8 -2°, 1.77
- 5: H14-O1-C2-C3 -49°; O1-C2-C3-O4 58°; C2-C3-O4-C5 76°; C3-O4-C5-C6 -159°; C5-C6-C7-C8 -4°, 1.91